## Reaction enthalpies from bond strengths, computed (isolated molecules, 298.15 K, bond dissociation enthalpies in kcal/mol, ±0.5 kcal/mol)

CC(=O)NCB(O)O + CCl → CC(=O)NC(C)B(O)O + Cl; broken C-H in CC(=O)NCB(O)O 86.6, C-Cl in CCl 83.6; formed C-C in CC(=O)NC(C)B(O)O 75.3, H-Cl in Cl 103.0; ΔH 170.2 - 178.3 = -8.1 kcal/mol

CC#CC(=O)C(=O)SC + F → CC#CF + CSC(=O)C=O; broken C-C in CC#CC(=O)C(=O)SC 116.7, F-H in F 136.3; formed C-F in CC#CF 128.6, C-H in CSC(=O)C=O 87.5; ΔH 253.0 - 216.1 = 36.9 kcal/mol